# Isomers (computed, gas phase, 298.15 K)

## C9H10ClNO2 (±0.6 kcal/mol)

| isomer | enthalpy above the lowest of these (kcal/mol) |
| --- | --- |
| O=C(O)C[C@@H](Cl)Cc1ccncc1 | 0.0 |
| O=N[C@@H](CCO)c1ccc(Cl)cc1 | 68.8 |
| CO[C@@H](Cc1ccc(Cl)cc1)N=O | 76.0 |
| COC(=O)C[C@@H](Cl)c1ccncc1 | 12.0 |
| CC(=O)OC[C@@H](Cl)c1ccncc1 | 9.7 |
| COc1ccc(C[C@@H](Cl)N=O)cc1 | 76.5 |

## C8H5Cl2FN8O2 (±0.3 kcal/mol)

| isomer | enthalpy above the lowest of these (kcal/mol) |
| --- | --- |
| O=C(Nc1nc(Cl)nnc1Cl)N(/C=N/O)c1ncc(F)[nH]1 | 0.0 |
| O=C(Nc1nc(Cl)nnc1Cl)N(/C=N\O)c1ncc(F)[nH]1 | 4.3 |

## C14H19ClS2 (±0.3 kcal/mol)

| isomer | enthalpy above the lowest of these (kcal/mol) |
| --- | --- |
| CS[C@@H]1C[C@H](Cl)CSc2cccc(C(C)C)c21 | 1.6 |
| CS[C@@H]1C[C@@H](Cl)CSc2cccc(C(C)C)c21 | 0.0 |

## C11H12FN3OS (±0.7 kcal/mol)

| isomer | enthalpy above the lowest of these (kcal/mol) |
| --- | --- |
| CN(C)[C@@H](C(=O)c1ccsc1F)c1cn[nH]c1 | 33.8 |
| CSc1n[nH]c([C@@H](O)c2c(C)cccc2F)n1 | 0.0 |
| CC[C@@H]1C[C@@]2(F)C(C#N)(C#N)CS[C@@]12/C=N\O | 62.7 |

## C14H19F3N3O2P (±1 kcal/mol)

| isomer | enthalpy above the lowest of these (kcal/mol) |
| --- | --- |
| C=CC[C@@H]1CC[C@@H](P(C)C)[C@@H]1Oc1cnnc(OC(F)(F)F)n1 | 16.5 |
| CC(=O)N(C)[C@@]1(OC(F)(F)F)[C@H](C)c2cnncc2[C@@H]1P(C)C | 0.0 |

## C16H13N3O (±0.3 kcal/mol)

| isomer | enthalpy above the lowest of these (kcal/mol) |
| --- | --- |
| COc1cnnc(/C=N/c2ccc3ccccc3c2)c1 | 0.0 |
| COc1cnnc(/C=N\c2ccc3ccccc3c2)c1 | 4.4 |